**Conformers (calculated, gas phase, atoms numbered as in the SMILES, hydrogens last, machine-learned potential, ±0.1 kcal/mol)**

**c1nc2c([nH]1)CC[C@@H]1CCS[C@H]21**

conformer  shape                    relative energy (kcal/mol)
1          differs in other angles  0.00
2          differs in other angles  0.87

**c1nc2c([nH]1)CC[C@@H]1NCC[C@H]1C2**

conformer  shape                    relative energy (kcal/mol)
1          differs in other angles  0.00
2          differs in other angles  2.67
3          differs in other angles  3.66

**c1nc2c([nH]1)CCC[C@@H]1NCC[C@@H]1C2**

conformer  shape                    relative energy (kcal/mol)
1          differs in other angles  0.00
2          differs in other angles  0.18
3          differs in other angles  1.32
4          differs in other angles  1.92
5          differs in other angles  2.72